# Tautomers (calculated, gas phase, 298.15 K, ±1.4 to 3 kJ/mol)

tautomer A,tautomer B,ΔH (A to B) (kJ/mol),ΔG (A to B) (kJ/mol)
COC(=O)CC(=S)OCc1ccncc1,COC(O)=CC(=S)OCc1ccncc1,32,36
COC(=O)CC(=S)OCc1ccncc1,COC(=O)C=C(S)OCc1ccncc1,27,30
O=C(Nc1ncno1)c1cncnc1,O=C(N=c1nc[nH]o1)c1cncnc1,90,91
O=C(Nc1ncno1)c1cncnc1,O=C(N=c1[nH]cno1)c1cncnc1,-1,2
O=C(Nc1ncno1)c1cncnc1,OC(=Nc1ncno1)c1cncnc1,-9,-5
C=Cc1nc2ccc(C(=O)OC)cc2[nH]1,CC=C1N=c2ccc(C(=O)OC)cc2=N1,97,96
C=Cc1nc2ccc(C(=O)OC)cc2[nH]1,C=CC1=NC2=CC(C(=O)OC)C=CC2=N1,148,147
C=Cc1nc2ccc(C(=O)OC)cc2[nH]1,C=CC1=Nc2cc(=C(O)OC)ccc2=N1,172,172
C=Cc1nc2ccc(C(=O)OC)cc2[nH]1,C=Cc1nc2cc(C(=O)OC)ccc2[nH]1,0,0
Oc1cc(-c2ccc(C(F)(F)F)cc2)ccn1,O=c1cc(-c2ccc(C(F)(F)F)cc2)cc[nH]1,4,3
CCc1nccc(C=O)n1,C=CC1=NC(C=O)C=CN1,118,117
CCc1nccc(C=O)n1,C=CC1=NC=CC(=CO)N1,110,108
CCc1nccc(C=O)n1,CC=C1N=C(C=O)C=CN1,87,85
COC(Cl)(CCC(C)=O)OC,COC(Cl)(CC=C(C)O)OC,36,41
COC(Cl)(CCC(C)=O)OC,C=C(O)CCC(Cl)(OC)OC,54,60
CC(=O)OCC=O,CC(=O)OC=CO,28,27
CC(=O)OCC=O,C=C(O)OC=CO,136,138
CC(=O)OCC=O,C=C(O)OCC=O,110,112
c1ncc2ccc3c(c2n1)CCCN3,C1=NC=c2ccc3c(c2N1)CCCN=3,91,90
c1ncc2ccc3c(c2n1)CCCN3,C1=Nc2c3c(ccc2=CN1)=NCCC3,97,96